**Enthalpies of isomers (computed, isolated molecules, 298.15 K)**

C9H12O (±0.8 kJ/mol)

isomer: ΔH relative to the lowest isomer listed (kJ/mol)
- C=C/C=C/OCC(=C)C=C: 0.0
- C=C/C=C\OCC(=C)C=C: 5.8

C8H10N2O2 (±2 kJ/mol)

- CN(C)c1cc(C(=O)O)ccn1: 0.0
- CC(=O)Oc1cc(CN)ccn1: 15.4
- COC(=O)c1ccnc(CN)c1: 27.4

C5H9N (±1.2 kJ/mol)

- CC/C=C/C=N: 0.0
- C=C/C=N/CC: 18.9
- C=CCCC=N: 21.7
- C=CC/C=C\N: 27.1
- C=NCC(=C)C: 41.7
- C#CC[C@H](C)N: 78.7

C6H6FN3O4S2 (±1.1 kJ/mol)

- O=C(OCS(=O)(=O)[C@H]1N[C@@H]1F)c1cnsn1: 0.0
- O=C(OCS(=O)(=O)[C@H]1N[C@H]1F)c1cnsn1: 12.4

C6H13N3O (±0.8 kJ/mol)

- C=CN(N)[C@H]1CC[C@@H]1NO: 0.0
- C=CN(N)[C@H]1CC[C@H]1NO: 9.6

C6H14N2O3 (±0.9 kJ/mol)

- CN(CCO)[C@H]1C[C@@H](NO)O1: 0.0
- CN(CCO)[C@H]1C[C@H](NO)O1: 8.9